# Conformers of C[C@@H](F)CCCO, computed (isolated molecules, atoms numbered as in the SMILES, hydrogens last, ±0.4 kJ/mol)

conformer,shape,energy above the lowest (kJ/mol)
1,C1-C2-C4-C5 168°; C2-C4-C5-C6 56°; C4-C5-C6-O7 54°; C5-C6-O7-H18 -80°,0.00
2,C1-C2-C4-C5 180°; C2-C4-C5-C6 180°; C4-C5-C6-O7 62°; C5-C6-O7-H18 179°,0.68
3,C1-C2-C4-C5 -49°; C2-C4-C5-C6 -67°; C4-C5-C6-O7 77°; C5-C6-O7-H18 -72°,1.05
4,C1-C2-C4-C5 -179°; C2-C4-C5-C6 -178°; C4-C5-C6-O7 61°; C5-C6-O7-H18 67°,2.13
5,C1-C2-C4-C5 179°; C2-C4-C5-C6 178°; C4-C5-C6-O7 178°; C5-C6-O7-H18 60°,3.68